# Calculated conformers (gas phase, atoms numbered as in the SMILES, hydrogens last, machine-learned potential, ±0.1 kcal/mol)

## COC(=O)/N=C/C=C\C(N)=O

conformer: shape | relative energy (kcal/mol)
1: C1-O2-C3-O4 -2°; O2-C3-N5-C6 -135°; N5-C6-C7-C8 -177°; C7-C8-C9-N10 -172°; C8-C9-N10-H18 176° | 0.00
2: C1-O2-C3-O4 0°; O2-C3-N5-C6 173°; N5-C6-C7-C8 4°; C7-C8-C9-N10 -4°; C8-C9-N10-H18 179°; hydrogen bond N10-H···N5 1.85 Å | 1.03
3: C1-O2-C3-O4 0°; O2-C3-N5-C6 176°; N5-C6-C7-C8 15°; C7-C8-C9-N10 -18°; C8-C9-N10-H18 178°; hydrogen bond N10-H···N5 1.86 Å | 1.05
4: C1-O2-C3-O4 1°; O2-C3-N5-C6 144°; N5-C6-C7-C8 -175°; C7-C8-C9-N10 47°; C8-C9-N10-H18 173° | 1.30

19
COC(=O)/N=C/C=C\C(N)=O conformer 1, 0.00 kcal/mol
C -2.716 -3.037 -1.621
O -2.311 -1.666 -1.553
C -1.779 -1.315 -0.381
O -1.661 -2.046 0.568
N -1.437 0.053 -0.413
C -0.279 0.331 0.057
C 0.111 1.736 0.109
C 1.293 2.222 0.519
C 2.449 1.405 0.984
N 3.466 2.147 1.500
O 2.511 0.192 0.903
H -3.149 -3.161 -2.606
H -3.447 -3.252 -0.847
H -1.857 -3.691 -1.493
H 0.414 -0.425 0.413
H -0.657 2.426 -0.216
H 1.429 3.296 0.517
H 4.247 1.656 1.895
H 3.373 3.130 1.667

19
COC(=O)/N=C/C=C\C(N)=O conformer 2, 1.03 kcal/mol
C -2.478 -2.563 -1.168
O -1.411 -1.621 -0.993
C -1.357 -1.080 0.219
O -2.111 -1.333 1.122
N -0.260 -0.174 0.253
C -0.179 0.519 1.329
C 0.854 1.506 1.619
C 1.886 1.992 0.900
C 2.420 1.767 -0.483
N 1.850 0.840 -1.271
O 3.371 2.455 -0.828
H -3.434 -2.086 -0.975
H -2.351 -3.400 -0.488
H -2.408 -2.888 -2.199
H -0.927 0.372 2.109
H 0.752 1.926 2.612
H 2.495 2.739 1.392
H 2.235 0.733 -2.191
H 1.054 0.296 -0.958

19
COC(=O)/N=C/C=C\C(N)=O conformer 3, 1.05 kcal/mol
C -2.411 2.446 -1.494
O -1.728 1.439 -0.735
C -0.410 1.431 -0.905
O 0.198 2.187 -1.617
N 0.137 0.391 -0.102
C 1.400 0.229 -0.238
C 2.200 -0.759 0.479
C 1.865 -1.848 1.198
C 0.576 -2.537 1.530
N -0.584 -1.873 1.380
O 0.651 -3.683 1.953
H -2.252 2.285 -2.556
H -3.458 2.338 -1.239
H -2.044 3.432 -1.221
H 1.948 0.881 -0.920
H 3.264 -0.584 0.375
H 2.688 -2.425 1.597
H -1.423 -2.385 1.583
H -0.615 -0.965 0.931

19
COC(=O)/N=C/C=C\C(N)=O conformer 4, 1.30 kcal/mol
C 2.686 0.535 -3.122
O 1.972 1.167 -2.053
C 1.516 0.324 -1.131
O 1.681 -0.871 -1.146
N 0.859 1.051 -0.114
C -0.167 0.462 0.375
C -0.894 1.084 1.472
C -1.921 0.529 2.134
C -2.539 -0.808 1.882
N -1.687 -1.860 1.743
O -3.747 -0.920 1.804
H 2.047 -0.181 -3.633
H 3.561 0.021 -2.734
H 2.975 1.337 -3.790
H -0.509 -0.496 -0.015
H -0.568 2.082 1.732
H -2.439 1.104 2.889
H -2.097 -2.775 1.679
H -0.729 -1.785 2.030

## COC(=O)/N=C\C=C\C(N)=O

1: C1-O2-C3-O4 -1°; O2-C3-N5-C6 97°; N5-C6-C7-C8 180°; C7-C8-C9-N10 177°; C8-C9-N10-H18 -176° | 0.00
2: C1-O2-C3-O4 0°; O2-C3-N5-C6 116°; N5-C6-C7-C8 179°; C7-C8-C9-N10 24°; C8-C9-N10-H18 173° | 0.55
3: C1-O2-C3-O4 1°; O2-C3-N5-C6 -113°; N5-C6-C7-C8 176°; C7-C8-C9-N10 10°; C8-C9-N10-H18 14° | 1.22
4: C1-O2-C3-O4 0°; O2-C3-N5-C6 91°; N5-C6-C7-C8 41°; C7-C8-C9-N10 180°; C8-C9-N10-H18 179° | 1.54

19
COC(=O)/N=C\C=C\C(N)=O conformer 1, 0.00 kcal/mol
C -1.008 -1.614 3.191
O -1.198 -0.385 2.477
C -1.834 -0.529 1.311
O -2.219 -1.572 0.855
N -2.070 0.726 0.729
C -1.265 1.155 -0.163
C -0.052 0.490 -0.624
C 0.722 1.029 -1.572
C 1.962 0.331 -2.014
N 2.624 0.944 -3.032
O 2.359 -0.693 -1.494
H -0.490 -1.339 4.102
H -1.968 -2.069 3.414
H -0.411 -2.304 2.601
H -1.504 2.113 -0.618
H 0.237 -0.461 -0.192
H 0.458 1.976 -2.030
H 3.428 0.482 -3.415
H 2.228 1.720 -3.525

19
COC(=O)/N=C\C=C\C(N)=O conformer 2, 0.55 kcal/mol
C -2.357 1.106 -2.572
O -1.787 -0.153 -2.192
C -1.803 -0.384 -0.879
O -2.240 0.374 -0.050
N -1.311 -1.671 -0.616
C -0.233 -1.794 0.056
C 0.612 -0.714 0.557
C 1.711 -0.980 1.274
C 2.646 0.046 1.812
N 2.133 1.296 1.995
O 3.809 -0.232 2.032
H -1.813 1.924 -2.107
H -3.399 1.151 -2.269
H -2.266 1.148 -3.650
H 0.089 -2.807 0.285
H 0.319 0.303 0.332
H 2.017 -2.001 1.464
H 2.732 1.960 2.451
H 1.142 1.429 2.075

19
COC(=O)/N=C\C=C\C(N)=O conformer 3, 1.22 kcal/mol
C 2.141 -0.215 -2.919
O 0.745 -0.018 -2.663
C 0.207 -0.926 -1.847
O 0.811 -1.831 -1.329
N -1.175 -0.718 -1.751
C -1.674 -0.342 -0.638
C -0.946 -0.036 0.590
C -1.595 0.428 1.665
C -0.995 0.756 2.987
N 0.361 0.764 3.075
O -1.715 0.978 3.943
H 2.429 0.593 -3.579
H 2.300 -1.179 -3.395
H 2.707 -0.176 -1.992
H -2.755 -0.230 -0.598
H 0.120 -0.227 0.597
H -2.668 0.569 1.639
H 0.946 0.759 2.263
H 0.757 1.052 3.951

19
COC(=O)/N=C\C=C\C(N)=O conformer 4, 1.54 kcal/mol
C 1.613 -0.185 2.569
O 1.535 0.836 1.567
C 0.299 1.285 1.339
O -0.692 0.898 1.905
N 0.331 2.346 0.429
C 0.221 2.141 -0.824
C 0.037 0.860 -1.521
C -0.761 -0.125 -1.098
C -0.890 -1.367 -1.916
N -1.722 -2.297 -1.381
O -0.296 -1.536 -2.963
H 2.667 -0.416 2.661
H 1.054 -1.063 2.257
H 1.213 0.181 3.511
H 0.285 3.022 -1.457
H 0.537 0.735 -2.475
H -1.330 -0.035 -0.182
H -1.871 -3.152 -1.886
H -2.230 -2.128 -0.535

## COC(=O)/N=C/C=C/[C@@H]1CO1

1: C1-O2-C3-O4 1°; O2-C3-N5-C6 159°; N5-C6-C7-C8 -179°; C7-C8-C9-C10 -148° | 0.00
2: C1-O2-C3-O4 -1°; O2-C3-N5-C6 -151°; N5-C6-C7-C8 -178°; C7-C8-C9-C10 -148° | 0.07
3: C1-O2-C3-O4 1°; O2-C3-N5-C6 156°; N5-C6-C7-C8 179°; C7-C8-C9-C10 66° | 0.59
4: C1-O2-C3-O4 0°; O2-C3-N5-C6 -178°; N5-C6-C7-C8 179°; C7-C8-C9-C10 67° | 0.67
5: C1-O2-C3-O4 1°; O2-C3-N5-C6 149°; N5-C6-C7-C8 3°; C7-C8-C9-C10 68° | 2.41